Reaction energies (calculated, isolated molecules, 298.15 K, machine-learned potential, ±3 kJ/mol):

| reaction | type | ΔH (kJ/mol) |
| --- | --- | --- |
| NC(=O)CCCc1ccco1 -> NC(=O)C1CC1c1ccco1 + hydrogen ([H][H]) | reverse of the opening of the three-membered ring with hydrogen | 137.3 |
| NC(=O)C1C(Cl)C1c1ccco1 + hydrogen chloride (Cl) -> NC(=O)C1CC1c1ccco1 + chlorine (ClCl) | reverse of the chlorination of a saturated carbon | 107.1 |
| C#CCC(F)C=C -> C#CCC(F)C#C + hydrogen ([H][H]) | reverse of the hydrogenation of the C#C bond to C=C | 185.8 |
| acetylene (C#C) + C#CC(F)CC -> C#CCC(F)C#C + methane (C) | reverse of the exchange of groups with methane | -21.7 |
| CCc1cccc(Cl)c1Cl + hydrogen chloride (Cl) -> CCc1cccc(Cl)c1 + chlorine (ClCl) | reverse of the chlorination of the aromatic ring | 115.2 |
| ethane (CC) + Cc1cccc(Cl)c1 -> CCc1cccc(Cl)c1 + methane (C) | reverse of the exchange of groups with methane | -11.1 |
| N#CCNC(=O)OC(Cl)C(F)(F)F + hydrogen chloride (Cl) -> N#CCNC(=O)OCC(F)(F)F + chlorine (ClCl) | reverse of the chlorination of a saturated carbon | 106.9 |
| CCOC(=O)NCC#N + fluoroform (FC(F)F) -> N#CCNC(=O)OCC(F)(F)F + methane (C) | reverse of the exchange of groups with methane | -15.1 |
| ethane (CC) + Cc1c(C=O)cnc2cc3c(cc12)OCN3 -> CC(=O)c1cnc2cc3c(cc2c1C)OCN3 + methane (C) | reverse of the exchange of groups with methane | -32.3 |
| Cc1c(C(C)(O)C#N)cnc2cc3c(cc12)OCN3 -> CC(=O)c1cnc2cc3c(cc2c1C)OCN3 + hydrogen cyanide (C#N) | reverse of the addition of hydrogen cyanide to the carbonyl group | 28.8 |